Vibrations (calculated, isolated molecules, harmonic):

CC(=O)NC(=O)C1CCCC1, C8H13NO2

Vibrational wavenumbers, cm⁻¹: 26, 30, 60, 104, 157, 189, 232, 265, 319, 338, 403, 533, 544, 570, 638, 673, 691, 756, 833, 842, 877, 886, 927, 935, 960, 1005, 1036, 1045, 1067, 1068, 1101, 1155, 1176, 1203, 1239, 1273, 1304, 1308, 1328, 1338, 1352, 1359, 1387, 1418, 1459, 1480, 1486, 1494, 1498, 1500, 1517, 1772, 1788, 3041, 3046, 3050, 3053, 3065, 3070, 3104, 3108, 3115, 3130, 3147, 3180, 3600
Zero-point energy: 5.620 eV
Entropy at 298.15 K (vibrations below 60 cm^-1 counted as 60): 438.8 J/(mol K)
Rotational constants (GHz): 2.682, 0.571, 0.517

CC(=O)NC(=O)[C@H]1Cc2cc([Si](C)(C)CBr)ccc2C[C@@]1(N)O, C16H23BrN2O3Si

Vibrational wavenumbers, cm⁻¹: 4, 18, 25, 40, 47, 66, 80, 89, 108, 114, 134, 152, 161, 165, 166, 176, 189, 200, 207, 223, 241, 252, 279, 297, 313, 331, 339, 351, 388, 406, 427, 439, 484, 523, 538, 554, 571, 577, 583, 601, 615, 651, 674, 686, 699, 708, 722, 730, 745, 763, 767, 800, 810, 826, 829, 847, 851, 862, 899, 905, 914, 936, 964, 985, 1014, 1035, 1056, 1067, 1073, 1086, 1108, 1130, 1151, 1152, 1173, 1180, 1208, 1226, 1234, 1252, 1276, 1287, 1289, 1293, 1294, 1308, 1330, 1350, 1374, 1392, 1417, 1425, 1430, 1460, 1460, 1461, 1467, 1473, 1473, 1473, 1481, 1483, 1514, 1535, 1607, 1648, 1668, 1750, 1788, 3028, 3031, 3036, 3040, 3053, 3070, 3074, 3081, 3087, 3110, 3112, 3114, 3123, 3129, 3141, 3146, 3163, 3180, 3182, 3495, 3576, 3600, 3744
Zero-point energy: 10.149 eV
Entropy at 298.15 K (vibrations below 60 cm^-1 counted as 60): 714.7 J/(mol K)
Rotational constants (GHz): 0.343, 0.078, 0.075